## Conformers, computed (isolated molecules, atoms numbered as in the SMILES, hydrogens last, machine-learned potential, ±0.4 kJ/mol)

### c1cnnc(N[C@H]2CCC[C@H]3CCCC[C@@H]3C2)c1

conformer: shape, ΔE (kJ/mol)
1: N4-C5-N6-C7 -15°; C5-N6-C7-C8 168°; C10 on C11 equatorial; C17 on C16 equatorial, 0.00
2: N4-C5-N6-C7 149°; C5-N6-C7-C8 -179°; C10 on C11 equatorial; C17 on C16 equatorial, 2.22
3: N4-C5-N6-C7 -153°; C5-N6-C7-C8 61°; C10 on C11 equatorial; C17 on C16 equatorial, 2.92
4: N4-C5-N6-C7 -13°; C5-N6-C7-C8 168°; C10 on C11 equatorial; C17 on C16 equatorial, 3.38
5: N4-C5-N6-C7 12°; C5-N6-C7-C8 71°; C10 on C11 equatorial; C17 on C16 equatorial, 5.76

### c1cnnc(N[C@H]2CCC[C@@H]3CCCC[C@H]3C2)c1

1: N4-C5-N6-C7 6°; C5-N6-C7-C8 157°; C10 on C11 equatorial; C17 on C16 equatorial, 0.00
2: N4-C5-N6-C7 164°; C5-N6-C7-C8 170°; C10 on C11 equatorial; C17 on C16 equatorial, 0.84
3: N4-C5-N6-C7 -166°; C5-N6-C7-C8 153°; C10 on C11 equatorial; C17 on C16 equatorial, 1.72
4: N4-C5-N6-C7 11°; C5-N6-C7-C8 70°; C10 on C11 equatorial; C17 on C16 equatorial, 2.90
5: N4-C5-N6-C7 -16°; C5-N6-C7-C8 164°; C10 on C11 equatorial; C17 on C16 equatorial, 5.38

### CCO[C@H]1CC[C@H]2CCC[C@]21C(=O)[C@@]12CCCCS[C@@H]1SCCC2

1: C1-C2-O3-C4 66°; C2-O3-C4-C5 55°; C10-C11-C12-O13 -74°; C11-C12-C14-C15 -70°; C12 on C14 axial; C15 on C14 equatorial; S19 on C20 axial, 0.00
2: C1-C2-O3-C4 172°; C2-O3-C4-C5 78°; C10-C11-C12-O13 -140°; C11-C12-C14-C15 32°, 1.30
3: C1-C2-O3-C4 178°; C2-O3-C4-C5 134°; C10-C11-C12-O13 -63°; C11-C12-C14-C15 -61°; C12 on C14 axial; C15 on C14 equatorial; S19 on C20 axial, 1.40
4: C1-C2-O3-C4 176°; C2-O3-C4-C5 169°; C10-C11-C12-O13 -2°; C11-C12-C14-C15 18°, 4.40
5: C1-C2-O3-C4 176°; C2-O3-C4-C5 81°; C10-C11-C12-O13 -101°; C11-C12-C14-C15 -76°; C12 on C14 axial; C15 on C14 equatorial; S19 on C20 axial, 5.94